Distorted molecules, calculated positions (Å) and forces (eV/Å, ±0.009). Atoms in the order of the SMILES, hydrogens last

## CC(C)[C@@H]1C(=O)OC[C@H]1Br

Energy above the relaxed shape: 0.259 eV

atom,x (Å),y (Å),z (Å),Fx (eV/Å),Fy (eV/Å),Fz (eV/Å)
C1,0.703,0.439,-2.164,0.977,1.895,-1.032
C2,0.764,-0.215,-0.833,1.955,-0.328,0.901
C3,1.924,0.407,-0.005,-0.647,-0.383,0.925
C4,-0.552,-0.205,-0.117,0.328,1.188,1.070
C5,-0.926,1.185,0.468,-1.018,-0.713,0.234
O6,-0.740,2.267,0.014,0.233,0.163,0.078
O7,-1.657,0.997,1.639,0.471,0.163,-0.911
C8,-1.864,-0.401,1.846,1.015,-0.251,1.477
C9,-0.689,-1.059,1.118,-0.864,-0.516,-0.600
Br10,-1.055,-2.943,0.730,0.013,0.279,0.024
H11,0.473,1.535,-2.062,-0.076,-1.081,-0.098
H12,1.682,0.423,-2.718,-0.798,-0.283,0.660
H13,-0.023,-0.040,-2.785,-0.574,-0.125,-0.538
H14,1.024,-1.270,-0.970,-0.058,-0.058,-0.067
H15,1.747,1.482,0.162,0.132,-0.372,-0.143
H16,2.008,-0.082,1.004,0.008,0.435,-0.865
H17,2.872,0.265,-0.519,-0.032,0.048,-0.018
H18,-1.304,-0.454,-0.825,-1.008,-0.242,-0.571
H19,-2.831,-0.718,1.464,-0.001,-0.008,-0.097
H20,-1.790,-0.572,2.948,-0.321,0.033,-0.929
H21,0.225,-1.088,1.674,0.263,0.156,0.500

## N#CC[C@H]1C=C[C@H](Br)C=C1

Energy above the relaxed shape: 7.642 eV

atom,x (Å),y (Å),z (Å),Fx (eV/Å),Fy (eV/Å),Fz (eV/Å)
N1,2.351,-1.847,-2.723,-2.279,2.079,1.937
C2,1.498,-1.164,-2.240,10.168,-7.506,-5.868
C3,0.469,-0.475,-1.959,-8.202,3.653,2.937
C4,0.639,0.125,-0.655,-1.793,6.281,5.375
C5,-0.598,1.091,-0.080,4.413,2.196,-12.020
C6,-1.308,1.080,0.929,-4.072,1.768,2.073
C7,-1.094,0.138,1.896,8.943,0.180,1.060
Br8,-0.303,1.154,3.433,-0.750,-0.398,0.308
C9,0.222,-0.818,1.518,-13.393,0.429,19.222
C10,0.801,-0.784,0.565,15.497,-1.412,-22.220
H11,-0.404,-1.064,-1.872,-0.905,-1.822,0.369
H12,-0.032,0.174,-2.610,0.646,1.669,-1.710
H13,1.332,1.093,-0.776,-0.285,-2.661,0.662
H14,-0.817,2.045,-1.031,0.499,-2.846,2.976
H15,-2.096,1.788,0.997,-0.560,0.579,0.431
H16,-1.761,-0.510,2.092,-5.187,-3.977,2.348
H17,0.448,-1.497,2.311,-0.159,-0.328,0.473
H18,1.754,-1.615,0.222,-2.580,2.117,1.648

## C=C[C@@H](CC)[S@@](C)=O

Energy above the relaxed shape: 4.668 eV

atom,x (Å),y (Å),z (Å),Fx (eV/Å),Fy (eV/Å),Fz (eV/Å)
C1,0.866,1.975,-0.799,-6.921,0.186,-4.120
C2,-0.165,1.026,-0.787,-0.468,2.379,2.239
C3,-0.049,-0.169,0.110,-5.757,0.861,-1.243
C4,-1.193,-0.165,1.433,3.011,-5.267,-4.927
C5,-0.903,0.773,2.438,6.093,0.404,0.456
S6,-0.443,-1.588,-1.058,-0.525,1.264,1.747
C7,1.080,-1.286,-2.007,0.232,-10.692,1.674
O8,-0.426,-2.741,-0.118,0.629,-0.544,-0.864
H9,1.823,1.868,-0.606,4.317,-1.173,1.671
H10,0.713,2.794,-1.557,-0.048,-0.415,1.206
H11,-1.284,1.258,-1.013,2.297,0.052,-0.398
H12,0.922,-0.181,0.262,4.684,-1.031,1.883
H13,-1.993,0.065,0.800,-1.928,0.214,-0.279
H14,-1.138,-1.288,1.604,-0.539,1.447,0.461
H15,-1.406,0.640,3.309,-2.101,0.573,2.216
H16,0.243,0.651,2.807,-2.268,-0.061,-0.759
H17,-0.802,1.654,1.875,-0.705,2.187,0.498
H18,1.086,-2.429,-2.775,-0.411,3.446,1.634
H19,0.942,-0.515,-2.591,0.350,4.160,-2.647
H20,1.882,-1.753,-1.377,0.061,2.009,-0.450